Bond dissociation enthalpy by substituent, calculated (gas phase, 298.15 K, from a machine-learned potential, ±0.5 kcal/mol):

substituent	molecule	product	bond dissociation enthalpy (kcal/mol)
diazomethyl	CCC(C)C=[N+]=[N-]	[CH2]C + C[CH]C=[N+]=[N-]	62.0
formyl	CCC(C)C=O	[CH2]C + C[CH]C=O	77.8
dimethylamino	CCC(C)N(C)C	[CH2]C + C[CH]N(C)C	79.6
azido	CCC(C)N=[N+]=[N-]	[CH2]C + C[CH]N=[N+]=[N-]	80.8
cyano	CCC(C)C#N	[CH2]C + C[CH]C#N	81.3
amino	CCC(C)N	[CH2]C + C[CH]N	81.9
carbamoyl	CCC(C)C(N)=O	[CH2]C + C[CH]C(N)=O	82.3
acetamido	CCC(C)NC(C)=O	[CH2]C + C[CH]NC(C)=O	82.8
mercapto	CCC(C)S	[CH2]C + C[CH]S	82.8
tert-butyl	CCC(C)C(C)(C)C	[CH2]C + C[CH]C(C)(C)C	84.4
dimethoxyphosphoryl	CCC(C)P(=O)(OC)OC	[CH2]C + C[CH]P(=O)(OC)OC	85.7
bromo	CCC(C)Br	[CH2]C + C[CH]Br	88.8

substituent	molecule	product	bond dissociation enthalpy (kcal/mol)
carbamoyl	CC(=O)Nc1cccc(OCC(N)=O)c1	CC(=O)Nc1cccc(O[CH]C(N)=O)c1 + [H]	90.9
methylthio	CSCOc1cccc(NC(C)=O)c1	CS[CH]Oc1cccc(NC(C)=O)c1 + [H]	93.3
nitro	CC(=O)Nc1cccc(OC[N+](=O)[O-])c1	CC(=O)Nc1cccc(O[CH][N+](=O)[O-])c1 + [H]	94.3
cyclopropyl	CC(=O)Nc1cccc(OCC2CC2)c1	CC(=O)Nc1cccc(O[CH]C2CC2)c1 + [H]	95.5
methylsulfonyl	CC(=O)Nc1cccc(OCS(C)(=O)=O)c1	CC(=O)Nc1cccc(O[CH]S(C)(=O)=O)c1 + [H]	96.3
amino	CC(=O)Nc1cccc(OCN)c1	CC(=O)Nc1cccc(O[CH]N)c1 + [H]	96.6
hydroxy	CC(=O)Nc1cccc(OCO)c1	CC(=O)Nc1cccc(O[CH]O)c1 + [H]	96.6
ethyl	CCCOc1cccc(NC(C)=O)c1	CC[CH]Oc1cccc(NC(C)=O)c1 + [H]	96.8
aminomethyl	CC(=O)Nc1cccc(OCCN)c1	CC(=O)Nc1cccc(O[CH]CN)c1 + [H]	97.1
hydroxymethyl	CC(=O)Nc1cccc(OCCO)c1	CC(=O)Nc1cccc(O[CH]CO)c1 + [H]	97.2
methoxy	COCOc1cccc(NC(C)=O)c1	CO[CH]Oc1cccc(NC(C)=O)c1 + [H]	97.7
fluoro	CC(=O)Nc1cccc(OCF)c1	CC(=O)Nc1cccc(O[CH]F)c1 + [H]	100.2

substituent	molecule	product	bond dissociation enthalpy (kcal/mol)
mercapto	CC(=O)NCCCCS	CC(=O)NCC[CH]CS + [H]	96.4
formyl	CC(=O)NCCCCC=O	CC(=O)NCC[CH]CC=O + [H]	97.5
acetyl	CC(=O)CCCCNC(C)=O	CC(=O)C[CH]CCNC(C)=O + [H]	97.7
dimethylamino	CC(=O)NCCCCN(C)C	CC(=O)NCC[CH]CN(C)C + [H]	97.8
hydroxy	CC(=O)NCCCCO	CC(=O)NCC[CH]CO + [H]	98.5
acetoxy	CC(=O)NCCCCOC(C)=O	CC(=O)NCC[CH]COC(C)=O + [H]	98.6
nitro	CC(=O)NCCCC[N+](=O)[O-]	CC(=O)NCC[CH]C[N+](=O)[O-] + [H]	98.8
carbamoyl	CC(=O)NCCCCC(N)=O	CC(=O)NCC[CH]CC(N)=O + [H]	99.0
fluoro	CC(=O)NCCCCF	CC(=O)NCC[CH]CF + [H]	99.0
vinyl	C=CCCCCNC(C)=O	C=CC[CH]CCNC(C)=O + [H]	99.3
carboxy	CC(=O)NCCCCC(=O)O	CC(=O)NCC[CH]CC(=O)O + [H]	99.6
nitrosooxy	CC(=O)NCCCCON=O	CC(=O)NCC[CH]CON=O + [H]	100.1